# Calculated conformers (gas phase, atoms numbered as in the SMILES, hydrogens last, ±0.1 kcal/mol)

## CP(C)c1cncnc1CC[C@@H]1C[C@@]2(F)CCC[C@]2(C(N)=O)N1

| conformer | shape | relative energy (kcal/mol) |
| --- | --- | --- |
| 1 | C1-P2-C4-C5 -95°; N8-C9-C10-C11 -93°; C9-C10-C11-C12 61°; C10-C11-C12-C13 -177°; C18-C19-C20-N21 -107° | 0.00 |
| 2 | C1-P2-C4-C5 -62°; N8-C9-C10-C11 102°; C9-C10-C11-C12 -58°; C10-C11-C12-C13 -70°; C18-C19-C20-N21 -111° | 0.36 |
| 3 | C1-P2-C4-C5 55°; N8-C9-C10-C11 3°; C9-C10-C11-C12 179°; C10-C11-C12-C13 -71°; C18-C19-C20-N21 -108° | 2.18 |
| 4 | C1-P2-C4-C5 115°; N8-C9-C10-C11 -7°; C9-C10-C11-C12 86°; C10-C11-C12-C13 46°; C18-C19-C20-N21 -113°; hydrogen bond N23-H···N8 2.04 Å | 4.01 |

## CP(C)c1cncnc1CC[C@@H]1C[C@]2(F)CCC[C@@]2(C(N)=O)N1

| conformer | shape | relative energy (kcal/mol) |
| --- | --- | --- |
| 1 | C1-P2-C4-C5 54°; N8-C9-C10-C11 63°; C9-C10-C11-C12 42°; C10-C11-C12-C13 167°; C18-C19-C20-N21 93° | 0.00 |
| 2 | C1-P2-C4-C5 99°; N8-C9-C10-C11 78°; C9-C10-C11-C12 -165°; C10-C11-C12-C13 -179°; C18-C19-C20-N21 101° | 0.14 |
| 3 | C1-P2-C4-C5 18°; N8-C9-C10-C11 90°; C9-C10-C11-C12 -61°; C10-C11-C12-C13 -162°; C18-C19-C20-N21 109° | 1.64 |
| 4 | C1-P2-C4-C5 128°; N8-C9-C10-C11 -53°; C9-C10-C11-C12 -67°; C10-C11-C12-C13 -169°; C18-C19-C20-N21 117°; hydrogen bond N21-H···N8 2.22 Å | 2.72 |
| 5 | C1-P2-C4-C5 56°; N8-C9-C10-C11 39°; C9-C10-C11-C12 178°; C10-C11-C12-C13 61°; C18-C19-C20-N21 80° | 3.58 |